Reaction thermochemistry (calculated, isolated molecules, 298.15 K, machine-learned potential, ±0.03 eV)

reaction: reaction enthalpy (eV), ΔG (eV)
O=C(CC(F)F)OO + chlorine (ClCl) -> O=C(OO)C(Cl)C(F)F + hydrogen chloride (Cl): -0.932, -0.902